**Isomers, computed (gas phase, 298.15 K)**

**C4H9NO (±1.2 kJ/mol)**

isomer,enthalpy above the lowest of these (kJ/mol)
CCCC(=N)O,0.0
CCC/N=C/O,38.3
C/C=N/CCO,80.5
CC/N=C/CO,81.1
CC/N=C/OC,82.1
C/N=C/CCO,82.3
C=NCCCO,101.5
C/C=N/COC,120.3
C/N=C/COC,142.9
C=NCCOC,150.9
CC(C)/C=N/O,161.7
CC/C=[N+](/C)[O-],209.8

**C10H12N2OSi (±3 kJ/mol)**

isomer,enthalpy above the lowest of these (kJ/mol)
N#Cc1ccc(CN(C=O)C[SiH3])cc1,0.0
COc1ccc(-c2cc([SiH3])[nH]n2)cc1,46.3

**C11H12FN (±1 kJ/mol)**

isomer,enthalpy above the lowest of these (kJ/mol)
Fc1ccc(/C=N/CC2CC2)cc1,0.0
Fc1ccc(/C=N\CC2CC2)cc1,26.0